Reaction thermochemistry, computed (isolated molecules, 298.15 K, from a machine-learned potential, ±0.03 eV):

reaction	type	reaction enthalpy (eV)	Gibbs energy of reaction (eV)
COc1ccc2ccc(N)cc2n1 + ClCl -> COc1ccc2c(Cl)cc(N)cc2n1 + Cl	chlorination of the aromatic ring	-1.277	-1.254
COc1ccc2ccc(N)cc2n1 + ClCl -> COc1cc(Cl)c2ccc(N)cc2n1 + Cl	chlorination of the aromatic ring	-1.282	-1.260
COc1ccc2ccc(N)cc2n1 + O[N+](=O)[O-] -> COc1nc2cc(N)ccc2cc1[N+](=O)[O-] + O	nitration of the aromatic ring with nitric acid	-1.057	-1.002
COc1ccc2ccc(N)cc2n1 + ClCl -> Nc1ccc2ccc(OCCl)nc2c1 + Cl	chlorination of a saturated carbon	-1.282	-1.252